Computed conformers (isolated molecules, atoms numbered as in the SMILES, hydrogens last, from a machine-learned potential, ±0.1 kcal/mol)

**COC[C@](O)(OC)c1ccc(C#N)cc1**

conformer: shape | ΔE (kcal/mol)
1: C1-O2-C3-C4 94°; O2-C3-C4-O5 45°; C3-C4-O5-H21 -37°; C3-C4-O6-C7 174°; C3-C4-C8-C9 -101°; hydrogen bond O5-H···O2 2.09 Å | 0.00
2: C1-O2-C3-C4 178°; O2-C3-C4-O5 -50°; C3-C4-O5-H21 27°; C3-C4-O6-C7 175°; C3-C4-C8-C9 -107°; hydrogen bond O5-H···O2 2.07 Å | 2.31
3: C1-O2-C3-C4 174°; O2-C3-C4-O5 174°; C3-C4-O5-H21 177°; C3-C4-O6-C7 49°; C3-C4-C8-C9 95° | 2.76
4: C1-O2-C3-C4 -173°; O2-C3-C4-O5 41°; C3-C4-O5-H21 -29°; C3-C4-O6-C7 64°; C3-C4-C8-C9 -93°; hydrogen bond O5-H···O2 2.00 Å | 3.06
5: C1-O2-C3-C4 -101°; O2-C3-C4-O5 -48°; C3-C4-O5-H21 26°; C3-C4-O6-C7 174°; C3-C4-C8-C9 -110°; hydrogen bond O5-H···O2 2.10 Å | 3.08

**C=CC/C=N\OC(=O)CC#N**

1: C1-C2-C3-C4 12°; C2-C3-C4-N5 -91°; C4-N5-O6-C7 166°; N5-O6-C7-O8 172°; O6-C7-C9-C10 -62° | 0.00
2: C1-C2-C3-C4 -117°; C2-C3-C4-N5 94°; C4-N5-O6-C7 -177°; N5-O6-C7-O8 0°; O6-C7-C9-C10 -13° | 0.00
3: C1-C2-C3-C4 -115°; C2-C3-C4-N5 -84°; C4-N5-O6-C7 -171°; N5-O6-C7-O8 -174°; O6-C7-C9-C10 64° | 0.33
4: C1-C2-C3-C4 -117°; C2-C3-C4-N5 -84°; C4-N5-O6-C7 175°; N5-O6-C7-O8 174°; O6-C7-C9-C10 -66° | 0.39
5: C1-C2-C3-C4 -115°; C2-C3-C4-N5 -82°; C4-N5-O6-C7 -178°; N5-O6-C7-O8 -179°; O6-C7-C9-C10 179° | 0.43

**CC(=O)O[C@H](Cc1ccc(C#N)cc1)N(C)C**

1: C1-C2-O4-C5 178°; C2-O4-C5-C6 -127°; O4-C5-C6-C7 65°; C5-C6-C7-C8 -96°; O4-C5-N15-C16 -69° | 0.00
2: C1-C2-O4-C5 -177°; C2-O4-C5-C6 -83°; O4-C5-C6-C7 171°; C5-C6-C7-C8 96°; O4-C5-N15-C16 -73° | 0.19
3: C1-C2-O4-C5 -178°; C2-O4-C5-C6 -82°; O4-C5-C6-C7 166°; C5-C6-C7-C8 -86°; O4-C5-N15-C16 56° | 0.21
4: C1-C2-O4-C5 -174°; C2-O4-C5-C6 -149°; O4-C5-C6-C7 68°; C5-C6-C7-C8 -97°; O4-C5-N15-C16 -158° | 2.64
5: C1-C2-O4-C5 -177°; C2-O4-C5-C6 -82°; O4-C5-C6-C7 -61°; C5-C6-C7-C8 -103°; O4-C5-N15-C16 -80° | 2.88